Calculated geometry (gas phase, Å, at the energy minimum)

24
C8H13NO2
H -2.31 0.01 -1.28
H 1.51 -0.80 -2.91
H 1.06 2.15 1.78
C -0.89 -0.48 1.07
H -1.45 -0.24 1.97
H 1.35 0.68 -1.93
N -0.49 1.90 0.42
H 0.55 -2.70 0.21
C 1.12 -2.11 0.90
H -0.32 3.22 2.02
H 0.88 -0.53 2.41
C 0.84 -0.00 -2.61
C -1.31 0.44 -1.28
C 0.51 -0.90 1.45
C -0.03 2.20 1.76
H -0.42 1.52 2.53
H -1.31 1.39 -1.83
H 1.90 -2.62 1.46
O 1.49 -0.82 0.41
H -1.39 -1.30 0.57
O -0.60 -1.75 -1.86
H 0.53 0.57 -3.48
C -0.87 0.72 0.14
C -0.37 -0.56 -1.93

Structure: C/N=C(/CC(C)=O)C[C@H]1CO1

27
C8H16NOP
O -1.09 -1.75 0.79
H 4.10 0.01 -0.97
H -1.25 0.21 -1.75
H 1.09 2.07 0.38
C -0.73 1.00 0.18
C -1.51 -2.38 -1.47
H -3.21 1.47 1.17
H 3.19 1.15 -1.96
H 0.57 1.82 -1.31
H -2.60 0.27 -0.62
H 1.14 -0.85 1.72
H 2.39 0.40 1.79
C -1.53 0.07 -0.70
H -0.67 -2.26 -2.15
H -2.55 1.50 2.80
C -2.42 1.07 1.81
C -1.34 -1.40 -0.34
H -1.53 -3.40 -1.08
H 2.81 -1.26 1.33
C 0.64 1.36 -0.31
N -1.11 1.45 1.31
P 1.72 -0.13 -0.51
H -2.53 -0.01 1.88
H 3.52 1.53 -0.26
C 2.05 -0.49 1.26
C 3.28 0.73 -0.96
H -2.42 -2.17 -2.03

Structure: C/N=C(\CC(C)=O)CP(C)C

22
C7H11NO3
H 2.35 -1.51 -0.56
O 0.98 0.99 0.88
O 0.61 0.05 -1.13
H -3.10 -0.36 1.81
H 2.44 1.66 -1.84
H 2.30 2.76 -0.45
H 2.07 -3.11 0.17
H -2.35 1.21 2.17
C 1.80 -2.06 0.21
C 1.77 2.09 -1.11
H 1.00 2.64 -1.66
H -2.12 -1.62 -0.27
C -2.01 0.50 0.19
C 1.10 1.02 -0.32
C -2.22 0.27 1.66
N 0.36 -1.95 0.10
H 2.10 -1.68 1.19
O -2.12 1.58 -0.33
C -0.14 -0.96 -0.50
H -1.85 -0.52 -1.67
H -1.36 -0.27 2.07
C -1.61 -0.73 -0.63

Structure: C/N=C(/CC(C)=O)OC(C)=O

28
C8H17NOSi
H -0.24 1.81 1.79
H 3.23 0.07 2.05
H 1.46 -2.75 -0.50
H -0.04 -3.68 -0.69
Si -1.31 0.80 -0.21
H -3.17 -0.78 0.05
C -0.01 -0.57 -0.43
N -0.40 -1.74 -0.08
C -1.22 1.38 1.57
O 2.21 1.64 0.36
H -3.76 0.82 -0.43
H 1.94 -1.07 -1.28
H -1.97 2.14 1.77
H -3.03 -0.26 -1.62
H -1.64 3.01 -1.26
C 2.15 0.44 0.24
C 0.46 -2.90 -0.11
C 2.75 -0.50 1.26
H 0.54 -3.28 0.91
H 1.32 0.54 -1.70
H -1.39 0.54 2.25
C 1.40 -0.20 -0.91
C -0.90 2.22 -1.36
H -0.91 1.90 -2.40
H 0.08 2.64 -1.13
H 3.47 -1.16 0.77
C -2.98 0.08 -0.59
H 1.96 -1.13 1.67

Structure: C/N=C(\CC(C)=O)[Si](C)(C)C

29
C9H19N
H 2.92 -0.94 0.77
H 0.28 2.65 -2.70
C -0.41 -1.74 0.45
H 1.73 -0.55 2.03
H 0.00 -1.34 -1.65
H -0.97 0.96 -1.41
H -2.40 -2.25 1.11
H -1.37 3.35 -0.91
H -0.07 3.32 0.29
C -0.84 2.71 -0.20
C -0.70 -1.90 -1.04
C 2.39 -0.13 1.26
H 1.27 1.20 -2.50
H -1.30 -3.63 1.01
C -1.37 -2.58 1.28
H -1.71 -1.55 -1.27
C 0.80 2.03 -1.97
H -1.51 0.08 0.73
C -0.48 -0.27 0.88
H 0.61 -2.09 0.63
N 1.73 0.68 0.26
H -1.15 -2.48 2.35
H -0.29 -0.20 1.95
H -0.64 -2.95 -1.33
H -1.55 2.38 0.56
C 0.46 0.63 0.11
H 3.14 0.49 1.76
C -0.18 1.53 -0.92
H 1.59 2.61 -1.51

Structure: C/N=C(\CC(C)C)C(C)C

25
C7H15NOS
C 2.98 -0.51 -0.34
H -1.13 1.43 0.81
H 3.60 0.21 -0.88
H 1.07 -2.90 2.64
H -3.03 0.93 -1.53
H 1.92 -2.72 1.08
C 0.63 -0.44 -0.02
H 3.33 -1.51 -0.61
H 0.13 -2.90 1.12
H 0.50 2.15 -0.97
H -0.94 3.18 -0.94
S 0.81 -0.72 1.80
O -0.53 -0.50 2.40
N 1.61 -0.36 -0.82
C -0.79 -0.26 -0.46
C -1.31 1.17 -0.24
H -3.33 0.52 0.17
H 3.10 -0.36 0.73
H -0.84 -0.51 -1.52
C 1.01 -2.50 1.63
H -3.20 2.21 -0.33
H -0.76 1.94 -2.19
C -2.81 1.21 -0.49
C -0.58 2.17 -1.13
H -1.42 -0.94 0.10

Structure: C/N=C(/CC(C)C)[S@](C)=O